Vibrations (computed, gas phase, harmonic)

CC[C@@H]1CC[C@@]2(O)NCCC[C@@H]12, C10H19NO:

Frequencies (harmonic, cm-1): 28, 95, 128, 182, 196, 224, 244, 257, 310, 319, 341, 371, 412, 484, 505, 512, 567, 617, 662, 752, 768, 789, 802, 863, 881, 903, 943, 952, 978, 990, 1015, 1040, 1051, 1071, 1090, 1098, 1134, 1137, 1153, 1162, 1172, 1206, 1221, 1232, 1255, 1273, 1301, 1313, 1320, 1333, 1342, 1363, 1367, 1373, 1388, 1394, 1406, 1416, 1424, 1479, 1486, 1492, 1494, 1502, 1508, 1512, 1514, 1517, 2985, 3001, 3012, 3032, 3032, 3037, 3042, 3048, 3053, 3060, 3072, 3086, 3092, 3094, 3105, 3112, 3113, 3527, 3825
Zero-point energy: 747 kJ/mol
Entropy at 298.15 K (vibrations below 60 cm^-1 counted as 60): 439.1 J/(mol K)
Rotational constants (GHz): 1.434, 0.746, 0.609

CC[C@@H]1CC[C@@]2(O)NCCC[C@H]12, C10H19NO:

Frequencies (harmonic, cm-1): 91, 110, 146, 185, 201, 237, 258, 277, 292, 343, 368, 400, 414, 463, 498, 515, 552, 639, 705, 738, 775, 806, 830, 849, 866, 904, 912, 947, 949, 982, 1010, 1019, 1058, 1070, 1086, 1097, 1116, 1130, 1153, 1177, 1183, 1203, 1227, 1234, 1275, 1282, 1294, 1304, 1305, 1332, 1339, 1351, 1364, 1376, 1384, 1392, 1405, 1415, 1425, 1486, 1487, 1494, 1498, 1505, 1508, 1510, 1514, 1527, 2943, 3010, 3018, 3029, 3032, 3035, 3040, 3060, 3066, 3070, 3076, 3087, 3091, 3104, 3107, 3114, 3123, 3514, 3834
Zero-point energy: 749 kJ/mol
Entropy at 298.15 K (vibrations below 60 cm^-1 counted as 60): 430.4 J/(mol K)
Rotational constants (GHz): 1.630, 0.725, 0.597